Geometry (calculated, isolated molecules, Å, at the energy minimum):

C=CCNC(=O)OCC(=O)OC, C7H11NO4:

Rotational constants (GHz): 1.941, 0.422, 0.379

23
C=CCNC(=O)OCC(=O)OC
C 2.9108 1.1295 0.1345
H -2.2666 -2.2914 0.8631
H 4.8717 1.1275 0.8999
H 2.9135 0.9507 2.2625
C -2.0298 -0.8963 -0.7327
H 4.7212 1.2773 -0.9354
H -2.4718 -0.5899 1.3309
O -1.1202 -0.7241 -1.4958
C 0.0142 -0.0629 1.2266
C 4.2369 1.1782 0.0247
H -3.1169 0.5264 -2.6339
C -1.8907 -1.2810 0.7248
O -0.5360 -1.3023 1.1163
H -3.1694 -1.1864 -3.0857
H 1.5460 1.8588 1.6120
N 1.3372 -0.1684 1.4852
O -0.6206 0.9614 1.1403
H 2.2828 1.1745 -0.7481
C -3.5749 -0.4340 -2.4147
C 2.1953 1.0014 1.4445
H 1.7457 -1.0747 1.3396
O -3.3256 -0.7976 -1.0512
H -4.6527 -0.3765 -2.5074

O=[N+]([O-])c1ccc(-c2ccc(C(F)(F)F)cc2)s1, C11H6F3NO2S:

Rotational constants (GHz): 1.551, 0.132, 0.125

24
O=[N+]([O-])c1ccc(-c2ccc(C(F)(F)F)cc2)s1
C -1.2599 0.9238 1.8608
O 2.0413 3.3475 3.8121
C 0.2539 -2.5307 -3.6349
C -1.1328 -0.2676 -0.9568
H -2.0682 0.2178 -0.7172
C -0.1410 0.7434 1.0788
C 1.1928 -0.6738 -0.4793
H -2.2028 0.4405 1.6576
S 1.2111 1.6181 1.6888
F 1.5085 -2.6850 -4.0652
H 2.2330 -1.9183 -1.8820
N 0.8568 3.0700 3.9645
F -0.2267 -3.7558 -3.3779
H -1.7523 2.0424 3.7211
H 2.0591 -0.5455 0.1555
F -0.4630 -2.0407 -4.6522
C -0.0196 -0.0736 -0.1321
H -1.8989 -1.1933 -2.7312
C 1.2928 -1.4561 -1.6215
C -1.0300 1.7675 2.9702
C 0.1765 -1.6471 -2.4254
C -1.0380 -1.0536 -2.0937
C 0.2642 2.2013 2.9872
O 0.1434 3.4688 4.8728